Electron affinities of radicals, calculated (isolated molecules, 298.15 K, from a machine-learned potential, ±0.5 kcal/mol)

radical: anion | electron affinity (kcal/mol)
- [CH2]S(=O)C1C=CCC=C1: [CH2-]S(=O)C1C=CCC=C1 | 42.5
- CS(=O)[C]1C=CCC=C1: CS(=O)[C-]1C=CCC=C1 | 33.8